## Bond lengths and angles (computed, isolated molecules, atoms numbered as in the SMILES, hydrogens last)

### COC(=O)[C@@H](OC)OB(O)c1ccncc1O

bond: length (Å)
C1-O2: 1.439
O2-C3: 1.325
C3=O4: 1.207
C3-C5: 1.538
C5-O6: 1.386
O6-C7: 1.419
C5-O8: 1.395
O8-B9: 1.399
B9-O10: 1.344
B9-C11: 1.559
C11:C12: 1.403
C12:C13: 1.382
C13:N14: 1.341
N14:C15: 1.326
C15:C16: 1.399
C16-O17: 1.355
C16:C11: 1.398

angle: value (degrees)
C1-O2-C3: 114.9
O2-C3-O4: 125.1
O2-C3-C5: 111.2
O4-C3-C5: 123.7
C3-C5-O6: 110.8
C3-C5-O8: 109.7
O6-C5-O8: 108.5
C5-O6-C7: 112.5
C5-O8-B9: 124.1
O8-B9-O10: 124.6
O8-B9-C11: 116.0
O10-B9-C11: 119.4
B9-C11-C12: 119.5
B9-C11-C16: 124.6

### CC(C)CC(C)(C)C

bond: length (Å)
C1-C2: 1.525
C2-C3: 1.526
C2-C4: 1.537
C4-C5: 1.538
C5-C6: 1.527
C5-C7: 1.528
C5-C8: 1.528

angle: value (degrees)
C1-C2-C3: 109.5
C1-C2-C4: 110.3
C3-C2-C4: 112.0
C2-C4-C5: 117.5
C4-C5-C6: 112.1
C4-C5-C7: 107.7
C4-C5-C8: 110.2
C6-C5-C7: 108.9
C6-C5-C8: 109.3
C7-C5-C8: 108.6

### CC(=O)Nc1nc(N(O)C#N)ncc1Br

bond: length (Å)
C1-C2: 1.495
C2=O3: 1.208
C2-N4: 1.411
N4-C5: 1.361
C5:N6: 1.326
N6:C7: 1.326
C7-N8: 1.387
N8-O9: 1.403
N8-C10: 1.339
C10#N11: 1.160
C7:N12: 1.323
N12:C13: 1.343
C13:C14: 1.373
C14-Br15: 1.878
C14:C5: 1.418

angle: value (degrees)
C1-C2-O3: 123.7
C1-C2-N4: 120.0
O3-C2-N4: 116.3
C2-N4-C5: 132.0
N4-C5-N6: 120.1
N4-C5-C14: 120.1
N6-C5-C14: 119.8
C5-N6-C7: 116.4
N6-C7-N8: 115.9
N6-C7-N12: 129.3
N8-C7-N12: 114.8
C7-N8-O9: 116.8
C7-N8-C10: 121.6
O9-N8-C10: 114.6

### COC[C@@H](O)COS(C)(=O)=O

bond: length (Å)
C1-O2: 1.410
O2-C3: 1.408
C3-C4: 1.516
C4-O5: 1.409
C4-C6: 1.515
C6-O7: 1.457
O7-S8: 1.575
S8-C9: 1.752
S8=O10: 1.432
S8=O11: 1.424

angle: value (degrees)
C1-O2-C3: 111.4
O2-C3-C4: 108.8
C3-C4-O5: 105.3
C3-C4-C6: 109.5
O5-C4-C6: 113.2
C4-C6-O7: 111.7
C6-O7-S8: 118.0
O7-S8-C9: 97.9
O7-S8-O10: 109.2
O7-S8-O11: 109.9
C9-S8-O10: 108.7
C9-S8-O11: 110.4
O10-S8-O11: 118.8